Proton affinities, computed (gas phase, 298.15 K, ±0.02 eV)

**O=CC1CC(C2CC2)C(=O)O1**

ion formed	atom	proton affinity (eV)
O=CC1CC(C2CC2)C(=[OH+])O1	O	8.746
O=C1OC(C=[OH+])CC1C1CC1	O	8.154

**CC(C=O)C(N)=O**

ion formed	atom	proton affinity (eV)
CC(C=O)C(N)=[OH+]	O	9.133

**O=C(CC1CO1)CC(O)c1ccc([N+](=O)[O-])cc1**

ion formed	atom	proton affinity (eV)
O=[N+]([O-])c1ccc(C(O)CC(=[OH+])CC2CO2)cc1	O	8.873

**C[Si](C)(C)CC(=O)NO**

ion formed	atom	proton affinity (eV)
C[Si](C)(C)CC(=[OH+])NO	O	9.226